Reaction thermochemistry, computed (gas phase, 298.15 K, ±4 kJ/mol)

reaction: ΔH (kJ/mol)
- (4-methoxyphenyl)cyclopentane, COc1ccc(C2CCCC2)cc1 + nitric acid, O[N+](=O)[O-] ⇌ COc1ccc(C2CCCC2)c([N+](=O)[O-])c1 + water, O: -118.8
- (4-methoxyphenyl)cyclopentane, COc1ccc(C2CCCC2)cc1 + chlorine, ClCl ⇌ ClCOc1ccc(C2CCCC2)cc1 + hydrogen chloride, Cl: -126.8